**Calculated reaction thermochemistry (gas phase, 298.15 K, ±3 kJ/mol)**

reaction	type	reaction enthalpy (kJ/mol)	Gibbs energy of reaction (kJ/mol)	log10 K
CCCC(=O)Nc1cccc(C(C)C)c1 + O[N+](=O)[O-] = CCCC(=O)Nc1ccc([N+](=O)[O-])c(C(C)C)c1 + O	nitration of the aromatic ring with nitric acid	-119.1	-111.3	19.5
CCCC(=O)Nc1cccc(C(C)C)c1 + ClCl = CCCC(=O)Nc1cccc(C(C)CCl)c1 + Cl	chlorination of a saturated carbon	-122.7	-120.4	21.1
CC(=O)Nc1csc(N(C)C)n1 + C = CC + CN(C)c1nc(NC=O)cs1	exchange of groups with methane	36.7	36.1	-6.3
CC(=O)Nc1csc(N(C)C)n1 + ClCl = CN(C)c1nc(NC(=O)CCl)cs1 + Cl	chlorination of a saturated carbon	-111.7	-106.9	18.7
Cc1ccc(CO)s1 + ClCl = Cc1cc(Cl)c(CO)s1 + Cl	chlorination of the aromatic ring	-118.9	-117.0	20.5
Cc1ccc(CO)s1 + ClCl = Cc1ccc(C(O)Cl)s1 + Cl	chlorination of a saturated carbon	-133.9	-129.6	22.7
N#CCN=CC[N+](=O)[O-] + ClCl = N#CCN=CC(Cl)[N+](=O)[O-] + Cl	chlorination of a saturated carbon	-96.0	-93.2	16.3
N#CCN=CC[N+](=O)[O-] + C = C=NCC#N + CC[N+](=O)[O-]	exchange of groups with methane	15.6	7.1	-1.2
CCOc1cnccc1[Si](C)(C)C + ClCl = C[Si](C)(C)c1ccncc1OCCCl + Cl	chlorination of a saturated carbon	-112.7	-108.9	19.1
CCOc1cnccc1[Si](C)(C)C + ClCl = CCOc1cnc(Cl)cc1[Si](C)(C)C + Cl	chlorination of the aromatic ring	-129.4	-127.0	22.3
C=CCOC(=O)c1cccc(N)c1 + O[N+](=O)[O-] = C=CCOC(=O)c1cc(N)ccc1[N+](=O)[O-] + O	nitration of the aromatic ring with nitric acid	-106.9	-100.1	17.5
C=CCOC(=O)c1cccc(N)c1 + O = CC(O)COC(=O)c1cccc(N)c1	addition of water to the C=C bond	-59.9	-9.0	1.6
CC(C)(C)CNS(=O)(=O)c1cccc(Cl)c1 + O[N+](=O)[O-] = CC(C)(C)CNS(=O)(=O)c1cc(Cl)cc([N+](=O)[O-])c1 + O	nitration of the aromatic ring with nitric acid	-114.0	-107.3	18.8
CC(C)(C)CNS(=O)(=O)c1cccc(Cl)c1 + ClCl = CC(C)(CCl)CNS(=O)(=O)c1cccc(Cl)c1 + Cl	chlorination of a saturated carbon	-124.5	-120.1	21.0
CCCC(=O)N(C)Cc1ccc(N)cc1 + ClCl = CCCC(=O)N(C)Cc1ccc(N)cc1Cl + Cl	chlorination of the aromatic ring	-125.5	-121.6	21.3
CCCC(=O)N(C)Cc1ccc(N)cc1 + O[N+](=O)[O-] = CCCC(=O)N(C)Cc1ccc(N)c([N+](=O)[O-])c1 + O	nitration of the aromatic ring with nitric acid	-138.5	-130.8	22.9